Conformers of Cc1ccc(C[C@H](O)[C@@H](O)[S@](C)=O)cc1, calculated (isolated molecules, atoms numbered as in the SMILES, hydrogens last, machine-learned potential, ±0.004 eV)

conformer	shape	relative energy (eV)
1	C4-C5-C6-C7 -100°; C5-C6-C7-O8 -176°; C6-C7-O8-H24 172°; C6-C7-C9-O10 73°; C7-C9-O10-H26 32°; hydrogen bond O8-H···O13 1.92 Å; hydrogen bond O10-H···O8 2.08 Å	0.000
2	C4-C5-C6-C7 -101°; C5-C6-C7-O8 -175°; C6-C7-O8-H24 171°; C6-C7-C9-O10 74°; C7-C9-O10-H26 32°; hydrogen bond O8-H···O13 1.94 Å; hydrogen bond O10-H···O8 2.07 Å	0.001
3	C4-C5-C6-C7 75°; C5-C6-C7-O8 -176°; C6-C7-O8-H24 172°; C6-C7-C9-O10 73°; C7-C9-O10-H26 32°; hydrogen bond O8-H···O13 1.92 Å; hydrogen bond O10-H···O8 2.08 Å	0.001
4	C4-C5-C6-C7 70°; C5-C6-C7-O8 -174°; C6-C7-O8-H24 -74°; C6-C7-C9-O10 -71°; C7-C9-O10-H26 47°; hydrogen bond O8-H···O13 1.94 Å	0.086
5	C4-C5-C6-C7 100°; C5-C6-C7-O8 -58°; C6-C7-O8-H24 51°; C6-C7-C9-O10 74°; C7-C9-O10-H26 36°; hydrogen bond O10-H···O8 2.07 Å	0.101